## Effects of one substituent (computed, isolated molecules)

### Length of the C-C bond

{"substituent": "hydroxymethyl", "molecule": "OCCC(F)F", "length_of_the_c_c_bond_angstrom": 1.503}
{"substituent": "4-(trifluoromethyl)phenyl", "molecule": "FC(F)Cc1ccc(C(F)(F)F)cc1", "length_of_the_c_c_bond_angstrom": 1.509}
{"substituent": "methoxy", "molecule": "COCC(F)F", "length_of_the_c_c_bond_angstrom": 1.505}
{"substituent": "methyl", "molecule": "CCC(F)F", "length_of_the_c_c_bond_angstrom": 1.501}
{"substituent": "ethynyl", "molecule": "C#CCC(F)F", "length_of_the_c_c_bond_angstrom": 1.512}
{"substituent": "4-cyanophenyl", "molecule": "N#Cc1ccc(CC(F)F)cc1", "length_of_the_c_c_bond_angstrom": 1.510}
{"substituent": "cyano", "molecule": "N#CCC(F)F", "length_of_the_c_c_bond_angstrom": 1.515}
{"substituent": "methoxycarbonyl", "molecule": "COC(=O)CC(F)F", "length_of_the_c_c_bond_angstrom": 1.505}
{"substituent": "acetamido", "molecule": "CC(=O)NCC(F)F", "length_of_the_c_c_bond_angstrom": 1.509}
{"substituent": "H", "molecule": "CC(F)F", "length_of_the_c_c_bond_angstrom": 1.497}
{"substituent": "vinyl", "molecule": "C=CCC(F)F", "length_of_the_c_c_bond_angstrom": 1.506}
{"substituent": "methylthio", "molecule": "CSCC(F)F", "length_of_the_c_c_bond_angstrom": 1.506}
{"substituent": "phenyl", "molecule": "FC(F)Cc1ccccc1", "length_of_the_c_c_bond_angstrom": 1.508}
{"substituent": "cyanomethyl", "molecule": "N#CCCC(F)F", "length_of_the_c_c_bond_angstrom": 1.504}
{"substituent": "carbamoyl", "molecule": "NC(=O)CC(F)F", "length_of_the_c_c_bond_angstrom": 1.505}
{"substituent": "carboxy", "molecule": "O=C(O)CC(F)F", "length_of_the_c_c_bond_angstrom": 1.505}

### Length of the C=O bond

{"substituent": "4-methoxyphenyl", "molecule": "COc1ccc(CC(=O)C2CC2)cc1", "length_of_the_c_o_bond_angstrom": 1.215}
{"substituent": "H", "molecule": "acetylcyclopropane, CC(=O)C1CC1", "length_of_the_c_o_bond_angstrom": 1.214}
{"substituent": "methylthio", "molecule": "CSCC(=O)C1CC1", "length_of_the_c_o_bond_angstrom": 1.216}
{"substituent": "ethynyl", "molecule": "C#CCC(=O)C1CC1", "length_of_the_c_o_bond_angstrom": 1.211}
{"substituent": "amino", "molecule": "NCC(=O)C1CC1", "length_of_the_c_o_bond_angstrom": 1.214}
{"substituent": "isopropenyl", "molecule": "C=C(C)CC(=O)C1CC1", "length_of_the_c_o_bond_angstrom": 1.214}

### Length of the C=S bond

{"substituent": "difluoromethyl", "molecule": "FC(F)C(=S)CCl", "length_of_the_c_s_bond_angstrom": 1.611}
{"substituent": "mercapto", "molecule": "S=C(S)CCl", "length_of_the_c_s_bond_angstrom": 1.625}
{"substituent": "hydroxy", "molecule": "OC(=S)CCl", "length_of_the_c_s_bond_angstrom": 1.622}
{"substituent": "4-chlorophenyl", "molecule": "S=C(CCl)c1ccc(Cl)cc1", "length_of_the_c_s_bond_angstrom": 1.631}
{"substituent": "4-nitrophenyl", "molecule": "O=[N+]([O-])c1ccc(C(=S)CCl)cc1", "length_of_the_c_s_bond_angstrom": 1.627}
{"substituent": "phenyl", "molecule": "S=C(CCl)c1ccccc1", "length_of_the_c_s_bond_angstrom": 1.631}
{"substituent": "H", "molecule": "S=CCCl", "length_of_the_c_s_bond_angstrom": 1.611}
{"substituent": "methoxy", "molecule": "COC(=S)CCl", "length_of_the_c_s_bond_angstrom": 1.627}